Enthalpies of homolysis (computed, gas phase, 298.15 K, some bonds left out, ±0.02 eV)

O=CC1CCN(c2ccccc2)C1:

{"bond": "C-C", "radicals_formed": "formyl radical ([CH]=O) + [CH]1CCN(c2ccccc2)C1", "enthalpy_of_homolysis_ev": 3.534}
{"bond": "C-N", "radicals_formed": "O=CC1CC[N]C1 + phenyl radical ([c]1ccccc1)", "enthalpy_of_homolysis_ev": 4.154}
{"bond": "C-H", "radicals_formed": "O=[C]C1CCN(c2ccccc2)C1 + hydrogen atom ([H])", "enthalpy_of_homolysis_ev": 3.893}
{"bond": "C-H", "radicals_formed": "O=C[C]1CCN(c2ccccc2)C1 + hydrogen atom ([H])", "enthalpy_of_homolysis_ev": 3.797}
{"bond": "C-H", "radicals_formed": "O=CC1[CH]CN(c2ccccc2)C1 + hydrogen atom ([H])", "enthalpy_of_homolysis_ev": 4.261}
{"bond": "C-H", "radicals_formed": "O=CC1C[CH]N(c2ccccc2)C1 + hydrogen atom ([H])", "enthalpy_of_homolysis_ev": 3.910}
{"bond": "C-H", "radicals_formed": "O=CC1CCN(c2[c]cccc2)C1 + hydrogen atom ([H])", "enthalpy_of_homolysis_ev": 4.888}
{"bond": "C-H", "radicals_formed": "O=CC1CCN(c2c[c]ccc2)C1 + hydrogen atom ([H])", "enthalpy_of_homolysis_ev": 4.869}
{"bond": "C-H", "radicals_formed": "O=CC1CCN(c2cc[c]cc2)C1 + hydrogen atom ([H])", "enthalpy_of_homolysis_ev": 4.935}
{"bond": "C-H", "radicals_formed": "O=CC1[CH]N(c2ccccc2)CC1 + hydrogen atom ([H])", "enthalpy_of_homolysis_ev": 3.817}

O=CN1CCC(O)C1:

{"bond": "C-N", "radicals_formed": "formyl radical ([CH]=O) + OC1CC[N]C1", "enthalpy_of_homolysis_ev": 4.000}
{"bond": "C-O", "radicals_formed": "O=CN1C[CH]CC1 + hydroxyl radical ([OH])", "enthalpy_of_homolysis_ev": 4.118}
{"bond": "C-H", "radicals_formed": "O=[C]N1CCC(O)C1 + hydrogen atom ([H])", "enthalpy_of_homolysis_ev": 4.079}
{"bond": "C-H", "radicals_formed": "O=CN1[CH]CC(O)C1 + hydrogen atom ([H])", "enthalpy_of_homolysis_ev": 4.003}
{"bond": "C-H", "radicals_formed": "O=CN1C[CH]C(O)C1 + hydrogen atom ([H])", "enthalpy_of_homolysis_ev": 4.390}
{"bond": "C-H", "radicals_formed": "O=CN1CC[C](O)C1 + hydrogen atom ([H])", "enthalpy_of_homolysis_ev": 4.168}
{"bond": "O-H", "radicals_formed": "[O]C1CCN(C=O)C1 + hydrogen atom ([H])", "enthalpy_of_homolysis_ev": 4.609}
{"bond": "C-H", "radicals_formed": "O=CN1[CH]C(O)CC1 + hydrogen atom ([H])", "enthalpy_of_homolysis_ev": 3.950}

O=CN1CCCC1:

{"bond": "C-N", "radicals_formed": "formyl radical ([CH]=O) + C1CC[N]C1", "enthalpy_of_homolysis_ev": 3.988}
{"bond": "C-H", "radicals_formed": "O=[C]N1CCCC1 + hydrogen atom ([H])", "enthalpy_of_homolysis_ev": 4.066}
{"bond": "C-H", "radicals_formed": "O=CN1[CH]CCC1 + hydrogen atom ([H])", "enthalpy_of_homolysis_ev": 3.971}
{"bond": "C-H", "radicals_formed": "O=CN1C[CH]CC1 + hydrogen atom ([H])", "enthalpy_of_homolysis_ev": 4.281}

O=[N+]([O-])C1CCN(Br)C1:

{"bond": "Br-N", "radicals_formed": "O=[N+]([O-])C1CC[N]C1 + bromine atom ([Br])", "enthalpy_of_homolysis_ev": 1.943}
{"bond": "C-H", "radicals_formed": "O=[N+]([O-])[C]1CCN(Br)C1 + hydrogen atom ([H])", "enthalpy_of_homolysis_ev": 4.100}
{"bond": "C-H", "radicals_formed": "O=[N+]([O-])C1[CH]CN(Br)C1 + hydrogen atom ([H])", "enthalpy_of_homolysis_ev": 4.322}
{"bond": "C-N", "radicals_formed": "O=[N+][O-] + BrN1C[CH]CC1", "enthalpy_of_homolysis_ev": 2.593}